**Acidities (computed, gas phase, 298.15 K, machine-learned potential, ±0.019 eV)**

**CC=CCC(N)=O**

{"ion_formed": "CC=CCC([NH-])=O", "atom": "N", "deprotonation_enthalpy_ev": 15.617}
{"ion_formed": "CC=C[CH-]C(N)=O", "atom": "C", "deprotonation_enthalpy_ev": 15.668}

**CC=CCC=O**

{"ion_formed": "CC=C[CH-]C=O", "atom": "C", "deprotonation_enthalpy_ev": 15.257}

**CC=CCCC#N**

{"ion_formed": "CC=CC[CH-]C#N", "atom": "C", "deprotonation_enthalpy_ev": 16.187}

**CC=CCCN**

{"ion_formed": "CC=CCC[NH-]", "atom": "N", "deprotonation_enthalpy_ev": 17.172}

**CC=CCOC(C)=O**

{"ion_formed": "[CH2-]C(=O)OCC=CC", "atom": "C", "deprotonation_enthalpy_ev": 16.118}

**CC=CCS**

{"ion_formed": "CC=CC[S-]", "atom": "S", "deprotonation_enthalpy_ev": 15.341}